**Deprotonation enthalpies (computed, gas phase, 298.15 K, ±0.02 eV)**

**OCNc1cccnc1**

| ion formed | atom | deprotonation enthalpy (eV) |
| --- | --- | --- |
| OC[N-]c1cccnc1 | N | 15.354 |
| [O-]CNc1cccnc1 | O | 15.595 |

**CC(=O)n1ncnc1O**

| ion formed | atom | deprotonation enthalpy (eV) |
| --- | --- | --- |
| CC(=O)n1ncnc1[O-] | O | 14.225 |
| [CH2-]C(=O)n1ncnc1O | C | 14.781 |

**C=C(C)C(O)(C#N)CN**

| ion formed | atom | deprotonation enthalpy (eV) |
| --- | --- | --- |
| C=C(C)C([O-])(C#N)CN | O | 15.181 |

**CSc1nnn[nH]1**

| ion formed | atom | deprotonation enthalpy (eV) |
| --- | --- | --- |
| CSc1nnn[n-]1 | N | 14.209 |